**Tautomers (computed, isolated molecules, 298.15 K, machine-learned potential, ±2 kJ/mol)**

tautomer A: tautomer B; ΔH (A to B) (kJ/mol); ΔG (A to B) (kJ/mol); B at equilibrium (%)
- CC(=O)CC1NC(=O)NC1=O: CC(=O)CC1NC(=O)N=C1O; 70; 70; <1
- CC(=O)CC1NC(=O)NC1=O: CC(O)=Cc1nc(O)[nH]c1O; 142; 142; <1
- CC(=O)CC1NC(=O)NC1=O: CC(=O)CC1N=C(O)NC1=O; 69; 72; <1
- CC(=O)CC1NC(=O)NC1=O: CC(=O)CC1NC(O)=NC1=O; 72; 72; <1
- CS(=O)(=O)C1CC(=O)N(CO)C1: CS(=O)(=O)C1C=C(O)N(CO)C1; 96; 97; <1